Calculated reaction thermochemistry (gas phase, 298.15 K, ±3 kJ/mol):

reaction: type, reaction enthalpy (kJ/mol)
C=C(C)C1CC1C=CCF + BrBr → CC(Br)(CBr)C1CC1C=CCF: addition of bromine to the C=C bond, -116
C=C(C)C1CC1C=CCF + [H][H] → C=C(C)C1CC1CCCF: hydrogenation of the C=C bond, -119